Calculated positions (Å) and forces (eV/Å, ±0.009), one bond to hydrogen stretched or pressed. Atoms in the order of the SMILES, hydrogens last

molecule	bond	relaxed length (Å)	length (Å)	force on H, away from its neighbour (eV/Å)	energy above the relaxed shape (eV)
O=C(O)CC/C=C/Br	C5–H12	1.091	1.308	-3.889	0.520

**O=C(O)CC/C=C/Br**

Positions:
O1 1.731 -1.292 0.665
C2 1.344 -0.299 1.224
O3 2.139 0.442 2.021
C4 -0.047 0.266 1.154
C5 -0.920 -0.440 0.123
C6 -0.458 -0.187 -1.280
C7 -1.203 0.471 -2.161
Br8 -0.625 0.829 -3.919
H9 3.001 0.008 2.026
H10 0.029 1.334 0.946
H11 -0.476 0.175 2.155
H12 -0.898 -1.726 0.361
H13 -1.949 -0.097 0.238
H14 0.524 -0.548 -1.559
H15 -2.191 0.852 -1.955

Forces:
O1 0.006 0.050 0.030
C2 0.046 -0.061 -0.034
O3 -0.014 0.021 0.012
C4 -0.032 -0.247 0.035
C5 0.101 -3.205 0.555
C6 0.013 -0.188 0.091
C7 0.005 -0.005 0.011
Br8 -0.002 -0.008 0.018
H9 0.009 -0.008 -0.003
H10 -0.024 -0.004 -0.039
H11 0.003 -0.001 -0.020
H12 -0.078 3.824 -0.704
H13 -0.007 -0.182 0.031
H14 -0.002 0.009 0.010
H15 -0.026 0.003 0.007